Computed conformers (gas phase, atoms numbered as in the SMILES, hydrogens last, from a machine-learned potential, ±0.004 eV)

**C[C@H]1C[C@H](C)[C@@]2(NC(=O)c3nccc4ccccc34)CC[C@@H]12**

conformer,shape,energy above the lowest (eV)
1,C4-C6-N7-C8 68°; C6-N7-C8-O9 2°; N7-C8-C10-N11 5°,0.000
2,C4-C6-N7-C8 -176°; C6-N7-C8-O9 3°; N7-C8-C10-N11 4°,0.012
3,C4-C6-N7-C8 -84°; C6-N7-C8-O9 2°; N7-C8-C10-N11 6°,0.022
4,C4-C6-N7-C8 -169°; C6-N7-C8-O9 -2°; N7-C8-C10-N11 -4°; hydrogen bond N7-H···N11 2.07 Å,0.091

**C[C@H]1C[C@@H](C)[C@H]2CC[C@@]12NC(=O)c1nccc2ccccc12**

conformer,shape,energy above the lowest (eV)
1,C8-C9-N10-C11 -156°; C9-N10-C11-O12 -1°; N10-C11-C13-N14 0°,0.000
2,C8-C9-N10-C11 -54°; C9-N10-C11-O12 0°; N10-C11-C13-N14 -1°,0.009

**C[C@H]1C[C@H](C)OCO[C@H](Cl)C1**

conformer,shape,energy above the lowest (eV)
1,differs in other angles,0.000
2,differs in other angles,0.080
3,differs in other angles,0.200
4,differs in other angles,0.265

**C[C@H]1C[C@@H](C)OCO[C@H](Cl)C1**

conformer,shape,energy above the lowest (eV)
1,differs in other angles,0.000
2,differs in other angles,0.080
3,differs in other angles,0.162
4,differs in other angles,0.226
5,differs in other angles,0.300